## Computed geometry and vibrations (isolated molecules, Å, at the energy minimum)

### CCOCC(=O)Nc1nc(Cl)nn1[C@H](C)[C@H]1CC[C@@H](O)CS1, C13H21ClN4O3S

43
CCOCC(=O)Nc1nc(Cl)nn1[C@H](C)[C@H]1CC[C@@H](O)CS1
N 0.49 -2.08 -0.53
C 1.05 0.66 0.90
H 0.09 5.20 1.59
C 0.57 3.14 1.17
H 0.15 4.17 3.01
H 0.86 -3.22 -4.78
O 0.36 -3.31 -2.78
S -1.54 1.38 1.42
H 0.12 -1.40 -3.54
Cl 0.48 -2.93 4.39
C 0.24 1.73 1.64
H 0.75 0.65 -0.14
H -1.60 -3.75 -4.73
C 0.54 -2.15 2.88
C -1.69 4.08 1.93
C -0.27 -1.42 -1.46
H 2.87 1.76 0.51
O -2.20 4.29 0.62
C -0.33 -2.09 -2.81
C 2.55 0.86 1.03
C -0.17 4.21 1.97
N 0.38 -2.82 1.72
H 0.45 1.63 2.71
H 0.77 -3.01 -0.80
H -1.38 -2.20 -3.06
C 0.46 -3.94 -4.06
H -1.79 2.58 3.49
H 0.34 3.23 0.11
H -0.69 -5.06 -5.48
N 0.73 -0.85 2.78
O -0.86 -0.37 -1.25
H 1.64 3.32 1.29
C 0.50 -1.84 0.83
C -0.85 -4.52 -4.54
H 3.07 0.01 0.59
H -2.09 3.45 0.15
C -2.14 2.73 2.47
H -1.24 -5.22 -3.81
H 2.83 0.93 2.08
H -3.23 2.66 2.46
H 1.20 -4.72 -3.93
H -2.13 4.86 2.54
N 0.70 -0.66 1.44

Vibrational wavenumbers, cm⁻¹: 16, 20, 30, 34, 51, 65, 73, 82, 100, 124, 131, 149, 166, 188, 197, 224, 231, 235, 248, 293, 306, 319, 353, 359, 381, 401, 415, 445, 468, 485, 494, 498, 512, 568, 598, 624, 660, 666, 701, 701, 729, 750, 761, 808, 836, 848, 859, 904, 909, 947, 970, 991, 998, 1023, 1038, 1046, 1052, 1054, 1094, 1108, 1110, 1116, 1150, 1162, 1165, 1190, 1193, 1214, 1225, 1250, 1260, 1273, 1293, 1302, 1314, 1324, 1333, 1342, 1363, 1369, 1389, 1393, 1398, 1407, 1411, 1414, 1425, 1430, 1433, 1460, 1483, 1485, 1492, 1496, 1500, 1503, 1504, 1507, 1522, 1564, 1597, 1778, 3014, 3016, 3024, 3032, 3043, 3047, 3048, 3049, 3061, 3070, 3083, 3091, 3108, 3117, 3118, 3128, 3131, 3138, 3145, 3580, 3727
Zero-point energy: 925 kJ/mol
Entropy at 298.15 K (vibrations below 60 cm^-1 counted as 60): 668.7 J/(mol K)
Rotational constants (GHz): 0.272, 0.147, 0.109

### CCOCC(=O)Nc1nc(Cl)nn1[C@H](C)[C@@H]1CC[C@H](O)CS1, C13H21ClN4O3S

43
CCOCC(=O)Nc1nc(Cl)nn1[C@H](C)[C@@H]1CC[C@H](O)CS1
H -2.38 2.67 1.49
H -2.32 -3.42 -0.29
C 1.43 0.40 0.75
H -0.93 -1.52 0.76
N 2.53 0.13 1.43
H 5.03 1.49 -4.18
H -4.32 -2.88 1.60
O 0.39 2.23 -1.17
H 4.22 -0.36 -2.73
H -4.60 -1.23 -0.08
C 2.14 0.42 2.69
H 1.47 1.82 -3.46
H -2.70 -2.25 3.13
H -0.36 -1.53 2.41
C 4.02 1.11 -4.29
C -0.97 1.07 1.28
S -3.55 0.14 1.53
H -1.11 2.65 2.73
C -3.40 -2.58 1.11
H -1.09 0.94 0.21
N 0.91 0.85 2.83
Cl 3.18 0.25 4.02
H 3.60 1.19 -2.17
H 1.93 -0.48 -1.02
H -0.74 3.19 1.08
C -1.25 -1.41 1.80
C -2.27 -2.48 2.15
C -3.62 -1.25 0.39
H 4.01 0.38 -5.10
C 0.94 1.21 -1.50
H 0.33 0.47 -3.40
C 1.24 0.88 -2.95
O -3.15 -3.61 0.15
H -1.78 0.23 3.08
C -1.80 0.01 2.02
C 3.57 0.47 -3.00
H -1.80 -3.46 2.22
O 2.26 -0.09 -3.10
N 0.45 0.83 1.55
N 1.32 0.22 -0.63
H -2.88 -1.12 -0.40
C -1.32 2.49 1.67
H 3.38 1.94 -4.58

Vibrational wavenumbers, cm⁻¹: 16, 28, 35, 37, 47, 56, 65, 91, 106, 116, 131, 144, 188, 195, 220, 230, 233, 238, 250, 257, 272, 313, 343, 346, 366, 390, 410, 442, 460, 471, 484, 499, 518, 556, 573, 576, 618, 676, 698, 720, 728, 754, 769, 809, 814, 856, 872, 877, 910, 945, 976, 980, 1014, 1018, 1026, 1039, 1046, 1058, 1082, 1115, 1124, 1132, 1134, 1146, 1155, 1169, 1191, 1210, 1225, 1242, 1261, 1270, 1293, 1298, 1301, 1321, 1339, 1350, 1352, 1366, 1370, 1380, 1388, 1393, 1407, 1410, 1424, 1424, 1430, 1470, 1472, 1480, 1487, 1499, 1501, 1504, 1504, 1511, 1521, 1566, 1589, 1782, 3006, 3016, 3041, 3049, 3053, 3055, 3061, 3065, 3084, 3091, 3104, 3106, 3109, 3114, 3124, 3128, 3139, 3141, 3150, 3578, 3819
Zero-point energy: 924 kJ/mol
Entropy at 298.15 K (vibrations below 60 cm^-1 counted as 60): 671.0 J/(mol K)
Rotational constants (GHz): 0.249, 0.159, 0.121

### CCOCC(=O)Nc1nc(Cl)nn1[C@H](C)[C@@H]1CC[C@@H](O)CS1, C13H21ClN4O3S

43
CCOCC(=O)Nc1nc(Cl)nn1[C@H](C)[C@@H]1CC[C@@H](O)CS1
C -0.82 2.76 2.44
H -2.30 -4.49 -1.52
C -2.47 -4.39 -0.45
H 1.18 -0.57 1.12
C 2.70 0.78 1.75
O 0.97 2.38 -4.50
H -0.56 0.37 -3.55
N -1.67 1.72 2.49
H 2.74 1.87 -2.72
H 2.27 0.18 -0.89
H 2.14 3.52 -2.54
N -1.39 -0.55 1.82
N 0.30 1.18 1.68
H 2.90 1.84 1.79
H -0.96 -3.72 1.79
H 2.66 2.58 -0.33
O -2.75 -2.76 1.34
C -0.79 -1.68 2.32
H 0.17 2.26 -5.01
H 1.15 0.01 -3.31
C 1.91 2.47 -2.34
H -1.97 -3.22 3.15
H -0.17 2.71 -2.79
C 1.40 0.48 1.01
H -2.36 -0.65 1.55
C -1.62 -2.94 2.15
H 2.63 0.39 2.76
H 0.93 2.88 -0.45
H -3.26 -2.39 -0.58
C -2.47 -2.93 -0.06
H 3.52 0.28 1.24
Cl -1.25 4.32 2.96
O 0.30 -1.69 2.85
C 1.74 2.26 -0.84
H -1.52 -2.45 -0.30
S -0.08 0.22 -1.25
H -1.69 -4.95 0.06
C 1.46 0.80 -0.49
H -3.43 -4.84 -0.22
C 0.32 0.63 -2.96
C 0.67 2.10 -3.13
N 0.39 2.50 1.97
C -0.93 0.74 2.01

Vibrational wavenumbers, cm⁻¹: 18, 26, 35, 40, 58, 76, 81, 89, 102, 125, 143, 162, 186, 189, 217, 226, 236, 237, 250, 257, 278, 294, 324, 342, 360, 386, 398, 434, 455, 458, 477, 508, 528, 540, 574, 592, 634, 664, 683, 710, 729, 744, 791, 810, 836, 853, 860, 877, 904, 966, 976, 987, 1012, 1015, 1024, 1044, 1052, 1076, 1086, 1104, 1112, 1115, 1122, 1138, 1178, 1193, 1197, 1211, 1237, 1244, 1257, 1285, 1293, 1295, 1313, 1332, 1340, 1347, 1350, 1361, 1367, 1388, 1396, 1407, 1409, 1414, 1428, 1439, 1441, 1470, 1476, 1482, 1484, 1495, 1498, 1502, 1505, 1514, 1524, 1553, 1595, 1772, 3013, 3022, 3025, 3032, 3043, 3046, 3050, 3056, 3056, 3095, 3100, 3101, 3106, 3113, 3124, 3128, 3136, 3136, 3155, 3589, 3838
Zero-point energy: 925 kJ/mol
Entropy at 298.15 K (vibrations below 60 cm^-1 counted as 60): 666.4 J/(mol K)
Rotational constants (GHz): 0.235, 0.193, 0.130

### CCOCC(=O)c1ccc(F)c(NC(=O)c2nn[nH]n2)n1, C11H11FN6O3

32
CCOCC(=O)c1ccc(F)c(NC(=O)c2nn[nH]n2)n1
H 2.28 4.16 -2.37
H 0.93 1.33 -1.16
N 0.13 -0.92 -0.03
C -2.18 0.22 3.50
H 1.23 3.92 -3.78
C -1.31 0.11 2.29
H -0.54 -4.59 -1.04
N -3.15 0.93 5.14
C 0.73 -1.46 -1.10
C -0.94 -3.00 0.31
N -3.52 -0.34 5.06
F -1.79 -3.72 1.07
C 1.66 -0.55 -1.86
H 2.26 0.70 -0.24
C -0.33 -3.57 -0.78
N -2.32 1.34 4.21
O 2.83 1.56 -1.97
H 1.05 -3.12 -2.40
O -0.70 1.04 1.85
H 1.65 1.46 -3.67
C 0.53 -2.76 -1.52
C 1.59 3.47 -2.85
H 0.74 3.32 -2.20
N -1.35 -1.17 1.79
H -1.95 -1.82 2.29
C 2.31 2.16 -3.15
C -0.70 -1.67 0.67
O 2.19 -0.93 -2.88
C 1.89 0.83 -1.26
H -3.49 1.54 5.87
N -2.90 -0.80 4.01
H 3.16 2.34 -3.80

Vibrational wavenumbers, cm⁻¹: 3, 23, 32, 45, 55, 69, 71, 102, 114, 130, 191, 198, 236, 240, 246, 257, 303, 324, 346, 404, 450, 453, 460, 482, 512, 538, 611, 623, 632, 649, 658, 688, 741, 771, 788, 798, 808, 808, 857, 872, 895, 952, 978, 1006, 1019, 1034, 1052, 1058, 1112, 1112, 1126, 1163, 1170, 1203, 1218, 1220, 1264, 1277, 1284, 1295, 1343, 1348, 1358, 1390, 1416, 1422, 1450, 1461, 1464, 1492, 1497, 1503, 1524, 1539, 1576, 1642, 1652, 1768, 1800, 3025, 3040, 3044, 3097, 3102, 3119, 3133, 3213, 3229, 3577, 3650
Zero-point energy: 615 kJ/mol
Entropy at 298.15 K (vibrations below 60 cm^-1 counted as 60): 602.3 J/(mol K)
Rotational constants (GHz): 0.447, 0.161, 0.121